# Tautomers, computed (isolated molecules, 298.15 K, ±0.016 eV)

tautomer A	tautomer B	ΔH (A to B) (eV)	ΔG (A to B) (eV)	B at equilibrium (%)
CC(CN)CC[N+](=O)[O-]	CC(CN)CC=[N+]([O-])O	0.531	0.512	<1
CC(CO)CC[N+](=O)[O-]	CC(CO)CC=[N+]([O-])O	0.368	0.406	<1
CC(Cl)CCC(=O)O	CC(Cl)CC=C(O)O	1.067	1.081	<1
CC(Cl)CCC(N)=O	CC(Cl)CC=C(N)O	1.022	1.051	<1
CC(Cl)CCC(N)=O	CC(Cl)CCC(=N)O	0.565	0.580	<1
CC(F)CCC=O	CC(F)CC=CO	0.340	0.367	<1
CC(N)CC[N+](=O)[O-]	CC(N)CC=[N+]([O-])O	0.544	0.516	<1